## Geometry (calculated, isolated molecules, Å, at the energy minimum)

### CC[C@H](C)c1nc2c([nH]1)C[C@@H](C(=O)OC)C[C@H](C)[C@@H]2C(C)(C)C, C19H32N2O2

Rotational constants (GHz): 0.336, 0.171, 0.136

55
C19H32N2O2
H 2.05 0.61 0.81
C 0.33 -1.33 -0.41
H 1.68 -3.69 -1.16
H -0.07 -3.89 -1.25
H 2.02 -2.41 0.39
C -0.65 -1.65 -2.69
H -1.58 0.64 2.74
H 0.79 4.99 -2.23
C 0.79 -3.42 -1.73
H -0.79 -0.59 -2.87
H -0.48 -1.96 -0.02
C -0.57 3.49 -1.45
H -2.16 -2.73 5.64
H -1.54 -2.05 -2.20
H 0.24 -2.54 2.04
H 1.75 -0.21 -2.55
H -1.38 4.36 -3.23
C -1.38 3.39 -2.74
H 1.78 -2.00 2.68
O -1.03 -1.68 4.34
C 2.51 -0.35 0.60
H -1.08 4.19 -0.77
H 1.37 3.32 -2.37
H -1.41 -1.27 6.33
C -1.26 -2.12 5.68
N 0.01 1.07 -1.29
C 0.04 -0.89 4.19
H 0.95 0.34 2.77
H -1.71 -0.92 1.96
H -0.42 -2.70 6.04
H -3.37 2.88 -3.43
H 2.74 -1.58 -2.01
C -0.18 0.08 -0.35
N -0.98 1.93 0.48
H -2.83 1.94 -2.04
H -1.44 2.60 1.07
C 0.94 -1.70 2.05
C 0.59 -1.90 -1.82
H 0.90 -3.84 -2.73
H 3.28 -0.53 1.35
C -2.81 2.93 -2.50
H 1.41 4.13 -0.81
C 1.49 -1.49 0.62
O 0.75 -0.56 5.10
C 1.82 -1.30 -2.52
C -0.50 2.16 -0.77
H -0.87 2.69 -3.40
C 0.84 4.02 -1.73
H -3.34 3.62 -1.84
C -0.79 0.59 0.76
H -0.54 -2.16 -3.65
H 3.00 -0.27 -0.37
C -1.05 -0.06 2.08
C 0.26 -0.51 2.74
H 1.87 -1.67 -3.54

### N=C(N)CCO, C3H8N2O

Rotational constants (GHz): 7.362, 2.396, 1.946

14
C3H8N2O
H -1.73 0.85 -1.65
H -1.02 0.95 0.86
H 1.96 0.35 0.69
C 1.03 0.49 1.26
H -0.02 -2.09 -1.30
C -0.34 -0.31 -0.71
C -0.10 0.79 0.29
H 1.17 1.34 1.93
N 0.22 -1.44 -0.55
O 0.76 -0.63 2.06
H 0.67 -1.36 1.43
H 0.11 1.72 -0.25
H -1.57 -0.70 -2.29
N -1.15 0.05 -1.76